Reaction enthalpies from bond strengths, computed (isolated molecules, 298.15 K, bond dissociation enthalpies in kJ/mol, from a machine-learned potential, ±2 kJ/mol)

COC(=O)NCC(N)=O + Cl -> COC(=O)Cl + NCC(N)=O
Broken: C-N in COC(=O)NCC(N)=O 421.2, Cl-H in Cl 431.1
Formed: C-Cl in COC(=O)Cl 359.7, N-H in NCC(N)=O 416.9
ΔH = 852.3 - 776.6 = 75.7 kJ/mol

CC=CC=CO + C -> CC=CC + C=CO
Broken: C-C in CC=CC=CO 491.2, C-H in C 438.0
Formed: C-C in CC=CC 424.4, C-H in C=CO 473.3
ΔH = 929.2 - 897.7 = 31.5 kJ/mol

O=C(O)CCCBr + OO -> O=C(O)CCC(O)Br + O
Broken: C-H in O=C(O)CCCBr 415.1, O-O in OO 209.5
Formed: C-O in O=C(O)CCC(O)Br 408.0, H-O in O 496.4
ΔH = 624.6 - 904.4 = -279.8 kJ/mol